**Conformers (computed, isolated molecules, atoms numbered as in the SMILES, hydrogens last, ±0.1 kcal/mol)**

**CC(=O)NC(=S)NO**

conformer  shape                                                                                                    relative energy (kcal/mol)
1          C1-C2-N4-C5 -177°; C2-N4-C5-S6 178°; N4-C5-N7-O8 180°; C5-N7-O8-H14 0°; hydrogen bond N7-H···O3 1.88 Å   0.00
2          C1-C2-N4-C5 -169°; C2-N4-C5-S6 141°; N4-C5-N7-O8 -25°; C5-N7-O8-H14 74°; hydrogen bond O8-H···O3 1.72 Å  5.23

**CC[C@@H](C)c1c(N(C)[C@@H](C)Oc2nscc2Cl)ccn1C(C)C**

conformer  shape                                                                                        relative energy (kcal/mol)
1          C1-C2-C3-C4 62°; C2-C3-C5-C6 113°; C5-C6-N7-C8 -108°; C6-N7-C9-C10 -52°; N7-C9-O11-C12 153°  0.00
2          C1-C2-C3-C4 175°; C2-C3-C5-C6 -31°; C5-C6-N7-C8 140°; C6-N7-C9-C10 173°; N7-C9-O11-C12 135°  0.46
3          C1-C2-C3-C4 172°; C2-C3-C5-C6 -36°; C5-C6-N7-C8 130°; C6-N7-C9-C10 -22°; N7-C9-O11-C12 72°   1.18
4          C1-C2-C3-C4 -70°; C2-C3-C5-C6 95°; C5-C6-N7-C8 122°; C6-N7-C9-C10 168°; N7-C9-O11-C12 146°   2.77
5          C1-C2-C3-C4 68°; C2-C3-C5-C6 -30°; C5-C6-N7-C8 128°; C6-N7-C9-C10 -177°; N7-C9-O11-C12 -55°  6.14

**N#C[C@@H](O)CC[C@@H]1C[C@@H](O)CC[C@H]2[C@H]1C[C@@H](CO)C[C@@H]2C(F)(F)F**

conformer  shape                                                                                                                                                                                relative energy (kcal/mol)
1          C2-C3-O4-H26 -61°; C2-C3-C5-C6 -177°; C3-C5-C6-C7 -47°; C5-C6-C7-C8 -59°; C8-C9-O10-H35 -180°; C12 on C13 equatorial; C7 on C14 equatorial; C17 on C16 axial; C21 on C20 equatorial  0.00
2          C2-C3-O4-H26 69°; C2-C3-C5-C6 68°; C3-C5-C6-C7 -154°; C5-C6-C7-C8 -165°; C8-C9-O10-H35 -175°; C12 on C13 equatorial; C7 on C14 equatorial; C17 on C16 axial; C21 on C20 equatorial   0.59
3          C2-C3-O4-H26 -55°; C2-C3-C5-C6 61°; C3-C5-C6-C7 167°; C5-C6-C7-C8 55°; C8-C9-O10-H35 -179°; C12 on C13 equatorial; C7 on C14 equatorial; C17 on C16 axial; C21 on C20 equatorial     1.23
4          C2-C3-O4-H26 -57°; C2-C3-C5-C6 62°; C3-C5-C6-C7 -177°; C5-C6-C7-C8 -69°; C8-C9-O10-H35 -59°; C12 on C13 equatorial; C7 on C14 equatorial; C17 on C16 axial; C21 on C20 equatorial    1.47
5          C2-C3-O4-H26 -56°; C2-C3-C5-C6 177°; C3-C5-C6-C7 -171°; C5-C6-C7-C8 -65°; C8-C9-O10-H35 173°                                                                                         2.57

**N#C[C@@H](O)CC[C@@H]1C[C@H](O)CC[C@H]2[C@H]1C[C@@H](CO)C[C@@H]2C(F)(F)F**

conformer  shape                                                                                                                                                                                                              relative energy (kcal/mol)
1          C2-C3-O4-H26 67°; C2-C3-C5-C6 -67°; C3-C5-C6-C7 157°; C5-C6-C7-C8 54°; C8-C9-O10-H35 -172°; C12 on C13 equatorial; C7 on C14 equatorial; C17 on C16 axial; C21 on C20 equatorial; hydrogen bond O18-H···N1 2.06 Å  0.00
2          C2-C3-O4-H26 71°; C2-C3-C5-C6 57°; C3-C5-C6-C7 62°; C5-C6-C7-C8 42°; C8-C9-O10-H35 -173°; C12 on C13 equatorial; C7 on C14 equatorial; C17 on C16 axial; C21 on C20 equatorial; hydrogen bond O18-H···N1 2.05 Å    1.32
3          C2-C3-O4-H26 -62°; C2-C3-C5-C6 176°; C3-C5-C6-C7 174°; C5-C6-C7-C8 66°; C8-C9-O10-H35 174°                                                                                                                         1.44
4          C2-C3-O4-H26 66°; C2-C3-C5-C6 61°; C3-C5-C6-C7 179°; C5-C6-C7-C8 66°; C8-C9-O10-H35 174°                                                                                                                           1.77
5          C2-C3-O4-H26 -58°; C2-C3-C5-C6 173°; C3-C5-C6-C7 146°; C5-C6-C7-C8 60°; C8-C9-O10-H35 -75°; C12 on C13 equatorial; C7 on C14 equatorial; C17 on C16 axial; C21 on C20 equatorial; hydrogen bond O18-H···O4 2.04 Å  2.96

**N#C[C@@H](O)CC[C@H]1C[C@@H](O)CC[C@@H]2[C@@H]1C[C@@H](CO)C[C@@H]2C(F)(F)F**

conformer  shape                                                                                                                                                                              relative energy (kcal/mol)
1          C2-C3-O4-H26 -62°; C2-C3-C5-C6 -76°; C3-C5-C6-C7 70°; C5-C6-C7-C8 64°; C8-C9-O10-H35 -173°; C12 on C13 equatorial; C7 on C14 equatorial; C17 on C16 equatorial; C21 on C20 axial   0.00
2          C2-C3-O4-H26 63°; C2-C3-C5-C6 -61°; C3-C5-C6-C7 170°; C5-C6-C7-C8 64°; C8-C9-O10-H35 -176°; C12 on C13 equatorial; C7 on C14 equatorial; C17 on C16 equatorial; C21 on C20 axial   0.19
3          C2-C3-O4-H26 79°; C2-C3-C5-C6 178°; C3-C5-C6-C7 113°; C5-C6-C7-C8 -82°; C8-C9-O10-H35 -177°; hydrogen bond O4-H···O10 1.84 Å                                                       0.61
4          C2-C3-O4-H26 64°; C2-C3-C5-C6 -65°; C3-C5-C6-C7 168°; C5-C6-C7-C8 142°; C8-C9-O10-H35 65°                                                                                          2.47
5          C2-C3-O4-H26 -162°; C2-C3-C5-C6 177°; C3-C5-C6-C7 -179°; C5-C6-C7-C8 66°; C8-C9-O10-H35 59°; C12 on C13 equatorial; C7 on C14 equatorial; C17 on C16 equatorial; C21 on C20 axial  2.74

**CC(=O)Nc1cccc(CCCl)c1**

conformer  shape                                                                           relative energy (kcal/mol)
1          C1-C2-N4-C5 -178°; C2-N4-C5-C6 -179°; C8-C9-C10-C11 96°; C9-C10-C11-Cl12 -179°  0.00
2          C1-C2-N4-C5 177°; C2-N4-C5-C6 -175°; C8-C9-C10-C11 99°; C9-C10-C11-Cl12 -67°    0.25
3          C1-C2-N4-C5 -177°; C2-N4-C5-C6 -2°; C8-C9-C10-C11 -86°; C9-C10-C11-Cl12 -180°   0.27
4          C1-C2-N4-C5 -177°; C2-N4-C5-C6 -1°; C8-C9-C10-C11 86°; C9-C10-C11-Cl12 180°     0.29
5          C1-C2-N4-C5 178°; C2-N4-C5-C6 5°; C8-C9-C10-C11 86°; C9-C10-C11-Cl12 69°        0.51